# Computed isomers of C15H16N2O5S (isolated molecules, 298.15 K, machine-learned potential, ±1.4 kJ/mol)

isomer: ΔH relative to the lowest isomer listed (kJ/mol)
CS(=O)(=O)[C@H]1OCN[C@@]1(Cc1ccccc1)C(=O)c1cocn1: 0
CS(=O)(=O)[C@H]1OCN[C@]1(Cc1ccccc1)C(=O)c1cocn1: 7